# Isomers, calculated (gas phase, 298.15 K)

## C12H17N3O3S (±0.3 kcal/mol)

isomer: relative enthalpy (kcal/mol)
NC(=O)[C@H]1CCC[C@H](OCNC(=O)c2ccns2)C1: 0.0
NC(=O)[C@H]1CCC[C@@H](OCNC(=O)c2ccns2)C1: 2.8

## C4H8N2O2 (±0.18 kcal/mol)

CC(=O)O[C@H]1C[N@@]1N: 3.3
CC(=O)O[C@H]1C[N@]1N: 0.0

## C7H14N2O2 (±0.5 kcal/mol)

NCN1CC[C@H](CO)CC1=O: 0.0
CC(=O)NC1CCN(O)CC1: 26.1

## C6H11NO (±0.18 kcal/mol)

C=CCO/C=C/CN: 0.0
C=CCO/C=C\CN: 1.6

## C7H15NO2S (±0.5 kcal/mol)

CS(=O)(=O)[C@H]1CCCC[C@@H]1N: 0.0
CC(C)(C)[C@H]1N[C@@H]1S(C)(=O)=O: 26.6

## C14H24N6O2S (±1 kcal/mol)

NCOC(=O)c1nnc(CS[C@H]2CN[C@H]3CCCCN[C@@H]3C2)[nH]1: 0.0
C[C@H]1OCN[C@H](NC(=O)C2CCSCC2)C[C@@H]1Cc1nn[nH]n1: 11.8
CS[C@]12CCCN(COc3ncc(N)nn3)[C@H]1N[C@H](CCO)C2: 25.2
CC[C@]1(O)CC[C@H]2CC[C@@H](CO)[C@]2(/N=C/c2nnns2)[C@H]1NN: 58.3
C=C[C@H]1C[C@@H](S(=O)(=O)Nc2nnc(N(C)C)[nH]2)N[C@H]2CCC[C@@H]12: 21.1

## C11H18N2O4 (±0.3 kcal/mol)

O=C(C[C@H]1CCOC1)N1CCCC[C@@H]1[N+](=O)[O-]: 0.2
O=C(C[C@H]1CCOC1)N1CCCC[C@H]1[N+](=O)[O-]: 0.0

## C12H23NO3 (±0.3 kcal/mol)

CCC(=O)[C@H](C)O[C@H]1CC[C@H](C)C[C@@H]1NO: 2.4
CCC(=O)[C@H](C)O[C@H]1CC[C@H](C)C[C@H]1NO: 2.6
CCC(=O)[C@H](C)O[C@@H]1CC[C@H](C)C[C@H]1NO: 0.0
CCC(=O)[C@H](C)O[C@H]1CC[C@@H](C)C[C@H]1NO: 1.0